**Calculated conformers (isolated molecules, atoms numbered as in the SMILES, hydrogens last, machine-learned potential, ±0.1 kcal/mol)**

**C=CC1(C=C)C[C@@H]2CCC[C@H]3N([Si](C)(C)CNC)CC[C@@]231**

{"conformer": "1", "shape": "C1-C2-C3-C4 115°; C2-C3-C4-C5 -5°; C11-N12-Si13-C14 -83°; N12-Si13-C16-N17 72°; Si13-C16-N17-C18 175°", "delta_e_kcal_per_mol": 0.00}
{"conformer": "2", "shape": "C1-C2-C3-C4 -129°; C2-C3-C4-C5 121°; C11-N12-Si13-C14 40°; N12-Si13-C16-N17 -52°; Si13-C16-N17-C18 -171°", "delta_e_kcal_per_mol": 0.14}
{"conformer": "3", "shape": "C1-C2-C3-C4 -1°; C2-C3-C4-C5 105°; C11-N12-Si13-C14 -146°; N12-Si13-C16-N17 -70°; Si13-C16-N17-C18 178°", "delta_e_kcal_per_mol": 0.57}
{"conformer": "4", "shape": "C1-C2-C3-C4 117°; C2-C3-C4-C5 -129°; C11-N12-Si13-C14 -65°; N12-Si13-C16-N17 172°; Si13-C16-N17-C18 -93°", "delta_e_kcal_per_mol": 2.14}
{"conformer": "5", "shape": "C1-C2-C3-C4 113°; C2-C3-C4-C5 -118°; C11-N12-Si13-C14 -31°; N12-Si13-C16-N17 57°; Si13-C16-N17-C18 173°", "delta_e_kcal_per_mol": 3.18}

**C=C[C@@]1(/C=C/[C@@]2(N)CCS[C@H](C)CN2)CCNC1**

{"conformer": "1", "shape": "C1-C2-C3-C4 -14°; C2-C3-C4-C5 134°; C4-C5-C6-N7 -9°; C5-C6-N7-H24 62°", "delta_e_kcal_per_mol": 0.00}
{"conformer": "2", "shape": "C1-C2-C3-C4 118°; C2-C3-C4-C5 -13°; C4-C5-C6-N7 94°; C5-C6-N7-H24 56°", "delta_e_kcal_per_mol": 0.34}
{"conformer": "3", "shape": "C1-C2-C3-C4 109°; C2-C3-C4-C5 127°; C4-C5-C6-N7 -10°; C5-C6-N7-H24 62°", "delta_e_kcal_per_mol": 1.04}
{"conformer": "4", "shape": "C1-C2-C3-C4 109°; C2-C3-C4-C5 130°; C4-C5-C6-N7 104°; C5-C6-N7-H24 58°", "delta_e_kcal_per_mol": 1.05}
{"conformer": "5", "shape": "C1-C2-C3-C4 -14°; C2-C3-C4-C5 110°; C4-C5-C6-N7 118°; C5-C6-N7-H24 174°", "delta_e_kcal_per_mol": 1.70}

**C=C[C@@]1(/C=C/[C@]2(N)CCS[C@H](C)CN2)CCNC1**

{"conformer": "1", "shape": "C1-C2-C3-C4 115°; C2-C3-C4-C5 -12°; C4-C5-C6-N7 -118°; C5-C6-N7-H24 174°", "delta_e_kcal_per_mol": 0.00}
{"conformer": "2", "shape": "C1-C2-C3-C4 -130°; C2-C3-C4-C5 -106°; C4-C5-C6-N7 -113°; C5-C6-N7-H24 -174°", "delta_e_kcal_per_mol": 1.41}
{"conformer": "3", "shape": "C1-C2-C3-C4 -131°; C2-C3-C4-C5 -107°; C4-C5-C6-N7 -105°; C5-C6-N7-H24 58°", "delta_e_kcal_per_mol": 1.61}
{"conformer": "4", "shape": "C1-C2-C3-C4 115°; C2-C3-C4-C5 -14°; C4-C5-C6-N7 7°; C5-C6-N7-H24 58°", "delta_e_kcal_per_mol": 1.91}
{"conformer": "5", "shape": "C1-C2-C3-C4 116°; C2-C3-C4-C5 -16°; C4-C5-C6-N7 119°; C5-C6-N7-H24 79°", "delta_e_kcal_per_mol": 2.16}

**C=C[C@@]1(/C=C\[C@]2(N)CCS[C@@H](C)CN2)CCNC1**

{"conformer": "1", "shape": "C1-C2-C3-C4 -144°; C2-C3-C4-C5 52°; C4-C5-C6-N7 24°; C5-C6-N7-H24 -71°", "delta_e_kcal_per_mol": 0.00}
{"conformer": "2", "shape": "C1-C2-C3-C4 139°; C2-C3-C4-C5 -49°; C4-C5-C6-N7 75°; C5-C6-N7-H24 57°", "delta_e_kcal_per_mol": 1.71}
{"conformer": "3", "shape": "C1-C2-C3-C4 105°; C2-C3-C4-C5 83°; C4-C5-C6-N7 -41°; C5-C6-N7-H24 -179°", "delta_e_kcal_per_mol": 1.99}
{"conformer": "4", "shape": "C1-C2-C3-C4 -146°; C2-C3-C4-C5 51°; C4-C5-C6-N7 22°; C5-C6-N7-H24 65°", "delta_e_kcal_per_mol": 2.01}
{"conformer": "5", "shape": "C1-C2-C3-C4 20°; C2-C3-C4-C5 62°; C4-C5-C6-N7 6°; C5-C6-N7-H24 59°", "delta_e_kcal_per_mol": 2.21}

**C=C[C@@]1(/C=C/N)C[C@H](N)[C@@H](C(C)C)N1**

{"conformer": "1", "shape": "C1-C2-C3-C4 103°; C2-C3-C4-C5 115°; C4-C5-N6-H20 149°; C7-C8-N9-H25 179°; C8-C10-C11-C12 -56°", "delta_e_kcal_per_mol": 0.00}
{"conformer": "2", "shape": "C1-C2-C3-C4 120°; C2-C3-C4-C5 -17°; C4-C5-N6-H20 20°; C7-C8-N9-H25 -54°; C8-C10-C11-C12 44°", "delta_e_kcal_per_mol": 0.24}
{"conformer": "3", "shape": "C1-C2-C3-C4 115°; C2-C3-C4-C5 111°; C4-C5-N6-H20 -147°; C7-C8-N9-H25 180°; C8-C10-C11-C12 -179°", "delta_e_kcal_per_mol": 0.60}
{"conformer": "4", "shape": "C1-C2-C3-C4 114°; C2-C3-C4-C5 115°; C4-C5-N6-H20 149°; C7-C8-N9-H25 64°; C8-C10-C11-C12 -178°", "delta_e_kcal_per_mol": 0.70}
{"conformer": "5", "shape": "C1-C2-C3-C4 18°; C2-C3-C4-C5 -124°; C4-C5-N6-H20 -19°; C7-C8-N9-H25 52°; C8-C10-C11-C12 -177°", "delta_e_kcal_per_mol": 1.48}

**C=C[C@@]1(/C=C/c2cc(C(=O)O)ccc2NO)NCC[C@@H]1C**

{"conformer": "1", "shape": "C1-C2-C3-C4 -126°; C2-C3-C4-C5 131°; C4-C5-C6-C7 40°; C7-C8-C9-O10 0°; C8-C9-O11-H28 -180°", "delta_e_kcal_per_mol": 0.00}
{"conformer": "2", "shape": "C1-C2-C3-C4 -108°; C2-C3-C4-C5 115°; C4-C5-C6-C7 37°; C7-C8-C9-O10 -2°; C8-C9-O11-H28 180°", "delta_e_kcal_per_mol": 0.27}
{"conformer": "3", "shape": "C1-C2-C3-C4 -134°; C2-C3-C4-C5 128°; C4-C5-C6-C7 148°; C7-C8-C9-O10 -179°; C8-C9-O11-H28 180°", "delta_e_kcal_per_mol": 0.64}
{"conformer": "4", "shape": "C1-C2-C3-C4 -17°; C2-C3-C4-C5 123°; C4-C5-C6-C7 36°; C7-C8-C9-O10 179°; C8-C9-O11-H28 -180°", "delta_e_kcal_per_mol": 1.01}
{"conformer": "5", "shape": "C1-C2-C3-C4 -106°; C2-C3-C4-C5 1°; C4-C5-C6-C7 39°; C7-C8-C9-O10 -2°; C8-C9-O11-H28 180°", "delta_e_kcal_per_mol": 1.37}